**Conformers, calculated (gas phase, atoms numbered as in the SMILES, hydrogens last, ±0.4 kJ/mol)**

CC(C)[C@@H]1[C@H](C(=O)OC2NCCN2)CN1C#N:

conformer: shape | ΔE (kJ/mol)
- 1: C1-C2-C4-C5 174°; C4-C5-C6-O7 114°; C5-C6-O8-C9 170°; C6-O8-C9-N10 -67° | 0.0
- 2: C1-C2-C4-C5 -66°; C4-C5-C6-O7 108°; C5-C6-O8-C9 166°; C6-O8-C9-N10 78° | 2.6
- 3: C1-C2-C4-C5 177°; C4-C5-C6-O7 127°; C5-C6-O8-C9 -175°; C6-O8-C9-N10 -64° | 4.5
- 4: C1-C2-C4-C5 -73°; C4-C5-C6-O7 103°; C5-C6-O8-C9 180°; C6-O8-C9-N10 -172° | 9.8
- 5: C1-C2-C4-C5 40°; C4-C5-C6-O7 57°; C5-C6-O8-C9 -175°; C6-O8-C9-N10 -72° | 13.9

CC(C)[C@@H]1[C@@H](C)[C@@H]1S(=O)(=O)NP(C)C:

- 1: C1-C2-C4-C5 -83°; C5-C7-S8-O9 -25°; C7-S8-N11-P12 95°; S8-N11-P12-C13 -45° | 0.0
- 2: C1-C2-C4-C5 165°; C5-C7-S8-O9 104°; C7-S8-N11-P12 -86°; S8-N11-P12-C13 -62° | 1.7
- 3: C1-C2-C4-C5 -72°; C5-C7-S8-O9 -24°; C7-S8-N11-P12 -83°; S8-N11-P12-C13 40° | 1.8
- 4: C1-C2-C4-C5 154°; C5-C7-S8-O9 -157°; C7-S8-N11-P12 85°; S8-N11-P12-C13 92° | 4.7

CC(C)[C@@H]1[C@@H](C)[C@H]1S(=O)(=O)NP(C)C:

- 1: C1-C2-C4-C5 -83°; C5-C7-S8-O9 179°; C7-S8-N11-P12 -85°; S8-N11-P12-C13 -62° | 0.0
- 2: C1-C2-C4-C5 150°; C5-C7-S8-O9 42°; C7-S8-N11-P12 -93°; S8-N11-P12-C13 167° | 2.5
- 3: C1-C2-C4-C5 152°; C5-C7-S8-O9 50°; C7-S8-N11-P12 84°; S8-N11-P12-C13 94° | 4.9
- 4: C1-C2-C4-C5 -84°; C5-C7-S8-O9 46°; C7-S8-N11-P12 -67°; S8-N11-P12-C13 -123° | 6.2
- 5: C1-C2-C4-C5 -84°; C5-C7-S8-O9 171°; C7-S8-N11-P12 110°; S8-N11-P12-C13 49° | 11.6

CC(C)[C@@H]1[C@H](C)CCC[C@@H]1Oc1ccccn1:

- 1: C1-C2-C4-C5 -55°; C9-C10-O11-C12 83°; C10-O11-C12-C13 -180°; C2 on C4 equatorial; C6 on C5 axial; O11 on C10 axial | 0.0
- 2: C1-C2-C4-C5 -143°; C9-C10-O11-C12 88°; C10-O11-C12-C13 177°; C2 on C4 equatorial; C6 on C5 axial; O11 on C10 axial | 13.6
- 3: C1-C2-C4-C5 -147°; C9-C10-O11-C12 153°; C10-O11-C12-C13 -180°; C2 on C4 axial; C6 on C5 equatorial; O11 on C10 equatorial | 18.9
- 4: C1-C2-C4-C5 -89°; C9-C10-O11-C12 81°; C10-O11-C12-C13 -179°; C2 on C4 axial; C6 on C5 equatorial; O11 on C10 equatorial | 23.0

CC(C)[C@H]1[C@@H](Oc2ccccn2)CCC[C@@H]1C:

- 1: C1-C2-C4-C5 -77°; C4-C5-O6-C7 -155°; C5-O6-C7-C8 -180°; C2 on C4 equatorial; O6 on C5 axial; C17 on C16 equatorial | 0.0
- 2: C1-C2-C4-C5 21°; C4-C5-O6-C7 -156°; C5-O6-C7-C8 -179°; C2 on C4 equatorial; O6 on C5 axial; C17 on C16 equatorial | 7.9
- 3: C1-C2-C4-C5 41°; C4-C5-O6-C7 -77°; C5-O6-C7-C8 174°; C2 on C4 axial; O6 on C5 equatorial; C17 on C16 axial | 16.4
- 4: C1-C2-C4-C5 59°; C4-C5-O6-C7 -154°; C5-O6-C7-C8 -178°; C2 on C4 axial; O6 on C5 equatorial; C17 on C16 axial | 18.8
- 5: C1-C2-C4-C5 151°; C4-C5-O6-C7 -154°; C5-O6-C7-C8 -178°; C2 on C4 axial; O6 on C5 equatorial; C17 on C16 axial | 21.3

CC(C)[C@@H]1[C@@H](CC(=O)C2CCCC2)C[C@H]2CSCC[C@@]21O:

- 1: C1-C2-C4-C5 57°; C4-C5-C6-C7 64°; C5-C6-C7-O8 -8°; C6-C7-C9-C10 152°; C19-C20-O21-H51 -157°; C14 on C15 equatorial; O21 on C20 axial; C4 on C20 equatorial; hydrogen bond O21-H···O8 1.83 Å | 0.0
- 2: C1-C2-C4-C5 -47°; C4-C5-C6-C7 56°; C5-C6-C7-O8 13°; C6-C7-C9-C10 78°; C19-C20-O21-H51 -162°; C14 on C15 equatorial; O21 on C20 axial; C4 on C20 equatorial; hydrogen bond O21-H···O8 1.87 Å | 6.9
- 3: C1-C2-C4-C5 58°; C4-C5-C6-C7 -178°; C5-C6-C7-O8 24°; C6-C7-C9-C10 -167°; C19-C20-O21-H51 -65°; C14 on C15 equatorial; O21 on C20 axial; C4 on C20 equatorial | 11.3
- 4: C1-C2-C4-C5 58°; C4-C5-C6-C7 -177°; C5-C6-C7-O8 51°; C6-C7-C9-C10 171°; C19-C20-O21-H51 63°; C14 on C15 equatorial; O21 on C20 axial; C4 on C20 equatorial | 16.9
- 5: C1-C2-C4-C5 -66°; C4-C5-C6-C7 -173°; C5-C6-C7-O8 23°; C6-C7-C9-C10 -65°; C19-C20-O21-H51 -177°; C14 on C15 equatorial; O21 on C20 axial; C4 on C20 equatorial | 18.5